# Calculated geometry and vibrations (gas phase, Å, at the energy minimum)

## C[S@](=O)[C@H]1NC(=O)[C@H]1C=O, C5H7NO3S

17
C[S@](=O)[C@H]1NC(=O)[C@H]1C=O
H -1.3395 1.8003 2.5162
C -0.3234 -0.6595 -0.0233
H 1.7549 -1.3728 -0.3140
O -2.6572 0.3902 0.3210
C 0.4009 -0.9455 -1.9713
N -0.7848 -1.1433 -1.3138
H 0.2786 1.1320 2.1722
H -1.1016 0.0373 2.5806
C -0.7919 0.9612 2.0955
C 1.0949 -0.5650 -0.6348
O 1.6516 1.6221 0.1554
H -0.4711 -1.3566 0.8018
H 2.6617 0.7869 -1.3734
H -1.7325 -1.2417 -1.6457
O 0.7479 -1.0352 -3.1128
C 1.8625 0.7200 -0.6186
S -1.2511 0.8696 0.3650

Vibrational wavenumbers, cm⁻¹: 51, 94, 105, 146, 157, 198, 219, 271, 308, 369, 403, 458, 495, 636, 667, 702, 725, 805, 856, 944, 959, 973, 1009, 1028, 1086, 1104, 1153, 1176, 1247, 1293, 1327, 1335, 1368, 1414, 1459, 1475, 1770, 1868, 2978, 3050, 3075, 3083, 3156, 3174, 3603
Zero-point energy: 322 kJ/mol
Entropy at 298.15 K (vibrations below 60 cm^-1 counted as 60): 422.4 J/(mol K)
Rotational constants (GHz): 1.750, 1.007, 0.716

## C[S@](=O)[C@H]1NC(=O)[C@@H]1C=O, C5H7NO3S

17
C[S@](=O)[C@H]1NC(=O)[C@@H]1C=O
H 1.3677 -0.7509 2.8048
N -0.6384 1.6977 0.4789
H -1.0036 2.5599 0.1073
O -1.3906 0.8756 -2.4196
O 2.3700 -0.4367 1.0873
H 0.8246 -0.8040 -2.4650
C -0.0132 -1.3533 -2.0400
H -0.5224 -1.9220 -2.8129
C 1.3553 -0.4772 1.7382
C -0.0450 0.5522 -0.1860
H 0.3189 -2.0175 -1.2426
C 0.0003 -0.1557 1.1794
H -0.6717 -1.0094 1.2878
H 0.9149 0.7408 -0.6655
O -1.0174 1.5242 2.8056
C -0.6546 1.1457 1.7309
S -1.1950 -0.1692 -1.3886

Vibrational wavenumbers, cm⁻¹: 45, 52, 80, 127, 159, 201, 224, 262, 282, 366, 380, 442, 502, 629, 659, 697, 724, 833, 855, 946, 963, 979, 1022, 1037, 1084, 1119, 1145, 1152, 1234, 1299, 1334, 1346, 1381, 1413, 1449, 1474, 1769, 1871, 2976, 3043, 3077, 3095, 3147, 3163, 3622
Zero-point energy: 321 kJ/mol
Entropy at 298.15 K (vibrations below 60 cm^-1 counted as 60): 431.4 J/(mol K)
Rotational constants (GHz): 1.683, 0.892, 0.648